## Computed vibrations (gas phase, harmonic)

### CC(=O)N[C@@H]1CCC(=O)[C@@H](C=O)C1, C9H13NO3

Frequencies (harmonic, cm-1): 44, 52, 58, 73, 86, 106, 144, 190, 232, 289, 312, 340, 366, 402, 440, 448, 511, 541, 620, 642, 677, 730, 756, 836, 878, 898, 948, 977, 993, 1014, 1019, 1044, 1060, 1111, 1136, 1153, 1161, 1215, 1247, 1258, 1278, 1280, 1330, 1343, 1350, 1363, 1395, 1406, 1420, 1425, 1478, 1479, 1494, 1495, 1510, 1544, 1742, 1768, 1786, 2937, 3017, 3036, 3047, 3052, 3057, 3059, 3087, 3100, 3129, 3137, 3156, 3648
Zero-point energy: 134.9 kcal/mol
Entropy at 298.15 K (vibrations below 60 cm^-1 counted as 60): 487.8 J/(mol K)
Rotational constants (GHz): 1.549, 0.468, 0.410

### O=C(Cc1ccccc1)[C@@]12CCCC[C@H]1CCN2, C16H21NO

Frequencies (harmonic, cm-1): 30, 37, 60, 95, 108, 138, 173, 194, 215, 246, 297, 312, 320, 352, 412, 423, 430, 456, 479, 481, 530, 582, 598, 627, 651, 698, 712, 744, 771, 791, 818, 822, 848, 860, 863, 882, 925, 935, 939, 947, 959, 965, 992, 1007, 1010, 1019, 1032, 1051, 1077, 1084, 1101, 1105, 1114, 1139, 1146, 1172, 1181, 1183, 1201, 1218, 1219, 1244, 1250, 1273, 1290, 1296, 1303, 1323, 1338, 1346, 1355, 1365, 1367, 1368, 1375, 1386, 1411, 1453, 1483, 1488, 1492, 1496, 1500, 1501, 1509, 1522, 1532, 1631, 1651, 1755, 2965, 3014, 3017, 3032, 3045, 3059, 3064, 3072, 3077, 3082, 3094, 3105, 3109, 3130, 3135, 3169, 3181, 3190, 3198, 3207, 3504
Zero-point energy: 215.2 kcal/mol
Entropy at 298.15 K (vibrations below 60 cm^-1 counted as 60): 518.1 J/(mol K)
Rotational constants (GHz): 0.820, 0.298, 0.273

### N[C@@](O)(CCO)CCC(=O)O, C6H13NO4

Frequencies (harmonic, cm-1): 47, 82, 113, 143, 174, 220, 252, 260, 315, 355, 374, 381, 456, 489, 518, 552, 574, 605, 626, 659, 667, 742, 827, 844, 888, 912, 963, 986, 1004, 1069, 1093, 1114, 1128, 1134, 1176, 1214, 1220, 1258, 1281, 1319, 1352, 1373, 1398, 1403, 1424, 1437, 1462, 1465, 1489, 1496, 1526, 1671, 1793, 3027, 3045, 3055, 3062, 3091, 3098, 3113, 3128, 3496, 3581, 3732, 3755, 3768
Zero-point energy: 129.0 kcal/mol
Entropy at 298.15 K (vibrations below 60 cm^-1 counted as 60): 438.2 J/(mol K)
Rotational constants (GHz): 1.503, 0.835, 0.644

### C=C[C@@H](CF)C[C@@H](C=C)C(F)F, C9H13F3

Frequencies (harmonic, cm-1): 30, 64, 70, 78, 84, 111, 124, 201, 216, 237, 296, 314, 327, 423, 446, 476, 494, 554, 673, 690, 758, 828, 871, 923, 942, 953, 983, 998, 1019, 1027, 1048, 1071, 1089, 1113, 1130, 1156, 1175, 1208, 1252, 1273, 1284, 1313, 1321, 1324, 1345, 1372, 1392, 1407, 1417, 1424, 1466, 1467, 1497, 1519, 1694, 1696, 3037, 3042, 3054, 3059, 3087, 3102, 3103, 3127, 3143, 3146, 3154, 3237, 3239
Zero-point energy: 128.9 kcal/mol
Entropy at 298.15 K (vibrations below 60 cm^-1 counted as 60): 486.3 J/(mol K)
Rotational constants (GHz): 1.219, 0.508, 0.453

### CC[C@@H](C)OC, C5H12O

Frequencies (harmonic, cm-1): 63, 108, 189, 213, 218, 273, 307, 393, 492, 499, 765, 834, 906, 977, 1005, 1054, 1133, 1144, 1156, 1185, 1212, 1238, 1311, 1334, 1384, 1409, 1411, 1417, 1479, 1483, 1494, 1503, 1504, 1512, 1518, 1520, 2964, 2998, 3036, 3040, 3041, 3057, 3079, 3110, 3119, 3124, 3135, 3135
Zero-point energy: 103.6 kcal/mol
Entropy at 298.15 K (vibrations below 60 cm^-1 counted as 60): 363.6 J/(mol K)
Rotational constants (GHz): 4.650, 2.643, 1.848

### CO[C@@]1(NCC2CC2)CC[C@@H]1NC(=O)[C@H]1CO[C@@H]2CCCC[C@H]12, C18H30N2O3

Frequencies (harmonic, cm-1): 19, 27, 35, 45, 60, 80, 103, 107, 116, 154, 158, 173, 178, 194, 198, 211, 230, 242, 272, 303, 315, 331, 340, 357, 368, 376, 428, 458, 475, 497, 520, 549, 603, 614, 664, 687, 696, 707, 740, 764, 770, 782, 798, 823, 825, 844, 852, 877, 890, 908, 916, 917, 922, 947, 960, 964, 972, 1003, 1016, 1026, 1048, 1054, 1057, 1064, 1072, 1086, 1087, 1092, 1103, 1111, 1120, 1136, 1143, 1147, 1160, 1170, 1186, 1187, 1190, 1196, 1203, 1215, 1224, 1227, 1238, 1240, 1259, 1265, 1272, 1278, 1283, 1296, 1298, 1310, 1334, 1337, 1354, 1360, 1370, 1376, 1386, 1388, 1396, 1402, 1414, 1425, 1432, 1472, 1473, 1477, 1478, 1487, 1489, 1495, 1497, 1502, 1505, 1512, 1516, 1517, 1523, 1556, 1736, 3009, 3009, 3012, 3015, 3016, 3017, 3034, 3038, 3050, 3055, 3066, 3067, 3071, 3075, 3079, 3079, 3083, 3091, 3112, 3127, 3132, 3140, 3142, 3145, 3148, 3153, 3228, 3246, 3549, 3628
Zero-point energy: 296.3 kcal/mol
Entropy at 298.15 K (vibrations below 60 cm^-1 counted as 60): 652.5 J/(mol K)
Rotational constants (GHz): 0.515, 0.146, 0.126